Bonds broken and formed, calculated (isolated molecules, 298.15 K, bond dissociation enthalpies in kJ/mol, from a machine-learned potential, ±2 kJ/mol)

CSC(N)C(=O)OCC1CC1 + OO → CSC(O)C(=O)OCC1CC1 + NO: ΔH -93 kJ/mol
  broken: C-N in CSC(N)C(=O)OCC1CC1 310, O-O in OO 210
  formed: C-O in CSC(O)C(=O)OCC1CC1 347, N-O in NO 266